Calculated heats of reaction (isolated molecules, 298.15 K, ±0.9 kcal/mol)

| reaction | heat of reaction (kcal/mol) |
| --- | --- |
| CC(C)c1ccc2cc(S(C)(=O)=O)oc2c1 + chlorine (ClCl) -> CC(C)c1ccc2cc(S(=O)(=O)CCl)oc2c1 + hydrogen chloride (Cl) | -22.8 |
| CC(C)c1ccc2cc(S(C)(=O)=O)oc2c1 + chlorine (ClCl) -> CC(C)c1ccc2c(Cl)c(S(C)(=O)=O)oc2c1 + hydrogen chloride (Cl) | -23.9 |
| CC(C)c1ccc2cc([N+](=O)[O-])oc2c1 + nitric acid (O[N+](=O)[O-]) -> CC(C)c1ccc2cc([N+](=O)[O-])oc2c1[N+](=O)[O-] + water (O) | -21.0 |
| CC(C)c1ccc2cc([N+](=O)[O-])oc2c1 + chlorine (ClCl) -> CC(C)(Cl)c1ccc2cc([N+](=O)[O-])oc2c1 + hydrogen chloride (Cl) | -30.7 |
| CC(C)c1ccc2ccoc2c1 + chlorine (ClCl) -> CC(C)c1cc2occc2cc1Cl + hydrogen chloride (Cl) | -28.2 |
| CC(C)c1ccc2ccoc2c1 + methane (C) -> ethane (CC) + CCc1ccc2ccoc2c1 | 3.8 |
| CCc1cc2ccc(-c3ccccc3)cc2o1 + chlorine (ClCl) -> CCc1cc2ccc(-c3ccccc3Cl)cc2o1 + hydrogen chloride (Cl) | -27.6 |
| CCc1cc2ccc(-c3ccccc3)cc2o1 + nitric acid (O[N+](=O)[O-]) -> CCc1cc2cc([N+](=O)[O-])c(-c3ccccc3)cc2o1 + water (O) | -26.3 |